Bonds broken and formed (computed, isolated molecules, 298.15 K, bond dissociation enthalpies in kJ/mol, machine-learned potential, ±1.8 kJ/mol)

CCSCBr + ammonia (N) -> NCCSCBr + hydrogen ([H][H]); broken C-H in CCSCBr 419.8, N-H in ammonia (N) 448.6; formed C-N in NCCSCBr 356.2, H-H in hydrogen ([H][H]) 435.4; ΔH 868.4 - 791.6 = 76.8 kJ/mol

CCSCC#N + hydrogen chloride (Cl) -> chloromethane (CCl) + CSCC#N; broken C-C in CCSCC#N 352.4, Cl-H in hydrogen chloride (Cl) 431.1; formed C-Cl in chloromethane (CCl) 349.7, C-H in CSCC#N 399.3; ΔH 783.5 - 749.0 = 34.5 kJ/mol

CCSCC(=O)O + methane (C) -> propane (CCC) + O=C(O)CS; broken C-S in CCSCC(=O)O 314.1, C-H in methane (C) 438.0; formed C-C in propane (CCC) 372.4, S-H in O=C(O)CS 367.5; ΔH 752.1 - 739.9 = 12.2 kJ/mol